Calculated positions (Å), relaxed molecules. Atoms in the order of the SMILES, hydrogens last

## O=C1NC(=O)[C@H](C(F)(F)F)[C@@H]1c1ccc(F)cc1

Angles: O1–C2–N3 125°, O1–C2–C11 128°, N3–C2–C11 107°, C2–N3–C4 115°, N3–C4–O5 126°, N3–C4–C6 107°, O5–C4–C6 127°, C4–C6–C7 109°, C4–C6–C11 104°, C7–C6–C11 115°, C6–C7–F8 111°, C6–C7–F9 112°, C6–C7–F10 111°, F8–C7–F9 108°, F8–C7–F10 107°, F9–C7–F10 107°, C2–C11–C6 104°, C2–C11–C12 116°, C6–C11–C12 119°, C11–C12–C13 122°, C11–C12–C18 119°, C13–C12–C18 119°, C12–C13–C14 121°, C13–C14–C15 119°, C14–C15–F16 119°, C14–C15–C17 122°, F16–C15–C17 119°, C15–C17–C18 118°, C12–C18–C17 121°

O1: at (-1.149, 1.273, -2.356)
C2: at (-1.547, 0.691, -1.384)
N3: at (-2.800, 0.856, -0.815)
C4: at (-3.012, 0.138, 0.343)
O5: at (-4.051, 0.050, 0.939)
C6: at (-1.671, -0.505, 0.714)
C7: at (-1.082, 0.234, 1.903)
F8: at (-0.833, 1.516, 1.601)
F9: at (0.061, -0.319, 2.307)
F10: at (-1.919, 0.222, 2.937)
C11: at (-0.843, -0.407, -0.592)
C12: at (0.655, -0.289, -0.508)
C13: at (1.304, 0.944, -0.504)
C14: at (2.687, 1.015, -0.394)
C15: at (3.407, -0.161, -0.291)
F16: at (4.742, -0.097, -0.187)
C17: at (2.797, -1.402, -0.301)
C18: at (1.415, -1.454, -0.415)
H19: at (-3.514, 1.434, -1.231)
H20: at (-1.838, -1.529, 1.038)
H21: at (-1.069, -1.318, -1.155)
H22: at (0.738, 1.858, -0.596)
H23: at (3.206, 1.962, -0.395)
H24: at (3.397, -2.297, -0.227)
H25: at (0.923, -2.418, -0.429)

## C[Si](C)(C)CC=C=CC(=O)O

Angles: C1–Si2–C3 110°, C1–Si2–C4 111°, C1–Si2–C5 108°, C3–Si2–C4 111°, C3–Si2–C5 109°, C4–Si2–C5 109°, Si2–C5–C6 112°, C5–C6–C7 125°, C6–C7–C8 178°, C7–C8–C9 121°, C8–C9–O10 127°, C8–C9–O11 111°, O10–C9–O11 123°

C1: at (-2.758, -0.238, 1.760)
Si2: at (-1.294, -0.514, 0.631)
C3: at (-1.559, -2.052, -0.395)
C4: at (0.281, -0.646, 1.610)
C5: at (-1.166, 0.979, -0.526)
C6: at (-0.152, 0.757, -1.609)
C7: at (1.075, 1.200, -1.587)
C8: at (2.317, 1.625, -1.537)
C9: at (3.362, 0.813, -0.882)
O10: at (3.218, -0.267, -0.368)
O11: at (4.556, 1.444, -0.926)
H12: at (-3.687, -0.157, 1.193)
H13: at (-2.638, 0.679, 2.339)
H14: at (-2.868, -1.063, 2.464)
H15: at (-2.463, -1.980, -1.001)
H16: at (-0.715, -2.229, -1.063)
H17: at (-1.660, -2.929, 0.246)
H18: at (0.416, 0.227, 2.252)
H19: at (0.267, -1.529, 2.251)
H20: at (1.151, -0.718, 0.955)
H21: at (-2.142, 1.175, -0.973)
H22: at (-0.897, 1.854, 0.070)
H23: at (-0.440, 0.139, -2.453)
H24: at (2.615, 2.571, -1.967)
H25: at (5.183, 0.856, -0.484)